## Calculated tautomers (isolated molecules, 298.15 K, machine-learned potential, ±1.7 kJ/mol)

tautomer A: tautomer B, ΔH (A to B) (kJ/mol), ΔG (A to B) (kJ/mol)
[O-][N+](O)=c1ccocc1: O=[N+]([O-])C1C=COC=C1, -5, -6
C=C(O)C1C=CCCC1: CC(=O)C1C=CCCC1, -48, -50
CC(=O)C1=CCCCC1: CC(=O)C1C=CCCC1, 17, 17
CC(O)=C1C=CCCC1: CC(=O)C1C=CCCC1, -25, -24
C=C(O)C1=CCCCC1: CC(=O)C1C=CCCC1, -34, -36
CC(O)=C1CC=CCC1: CC(=O)C1CC=CCC1, -47, -47
C=C(O)C1CC=CCC1: CC(=O)C1CC=CCC1, -47, -49
NC(O)=C1C=CCCC1: NC(=O)C1C=CCCC1, -77, -76
N=C(O)C1C=CCCC1: NC(=O)C1C=CCCC1, -46, -48
NC(O)=C1CC=CCC1: NC(=O)C1CC=CCC1, -100, -102
N=C(O)C1CC=CCC1: NC(=O)C1CC=CCC1, -47, -52
OC=C1CC=CCC1: O=CC1CC=CCC1, -33, -33